Computed conformers (gas phase, atoms numbered as in the SMILES, hydrogens last, ±0.1 kcal/mol)

NC(=O)[C@@H]1CCC[C@@H](OO)C1

conformer: shape | energy above the lowest (kcal/mol)
1: H12-N1-C2-O3 174°; N1-C2-C4-C5 -131°; C7-C8-O9-O10 -177°; C8-O9-O10-H22 116°; C2 on C4 equatorial; O9 on C8 axial | 0.00
2: H12-N1-C2-O3 -4°; N1-C2-C4-C5 -106°; C7-C8-O9-O10 -62°; C8-O9-O10-H22 -115°; C2 on C4 equatorial; O9 on C8 axial | 0.14
3: H12-N1-C2-O3 177°; N1-C2-C4-C5 -120°; C7-C8-O9-O10 -69°; C8-O9-O10-H22 113°; C2 on C4 equatorial; O9 on C8 axial | 0.58
4: H12-N1-C2-O3 176°; N1-C2-C4-C5 163°; C7-C8-O9-O10 -174°; C8-O9-O10-H22 117°; C2 on C4 axial; O9 on C8 equatorial | 1.23

N[C@@H]1CCC[C@H](Br)C1

1: H9-N1-C2-C3 -179°; N1 on C2 equatorial; Br7 on C6 equatorial | 0.00
2: H9-N1-C2-C3 -176°; N1 on C2 axial; Br7 on C6 axial | 2.63
3: H9-N1-C2-C3 -73°; N1 on C2 axial; Br7 on C6 axial | 3.96
4: H9-N1-C2-C3 173° | 6.27
5: H9-N1-C2-C3 -177° | 6.45

N[C@@H]1CCC[C@H](C=O)C1

1: H10-N1-C2-C3 -180°; C5-C6-C7-O8 -126°; N1 on C2 equatorial; C7 on C6 equatorial | 0.00
2: H10-N1-C2-C3 63°; C5-C6-C7-O8 -125°; N1 on C2 equatorial; C7 on C6 equatorial | 0.09
3: H10-N1-C2-C3 -169°; C5-C6-C7-O8 19°; N1 on C2 axial; C7 on C6 axial | 0.22
4: H10-N1-C2-C3 178°; C5-C6-C7-O8 176°; N1 on C2 axial; C7 on C6 axial | 0.65
5: H10-N1-C2-C3 -73°; C5-C6-C7-O8 2°; N1 on C2 axial; C7 on C6 axial | 1.29

N[C@@H]1CCC[C@@H](N)C1

1: H9-N1-C2-C3 58°; C5-C6-N7-H19 -180°; N1 on C2 equatorial; N7 on C6 axial | 0.00
2: H9-N1-C2-C3 -60°; C5-C6-N7-H19 -179°; N1 on C2 axial; N7 on C6 equatorial | 0.92
3: H9-N1-C2-C3 -54°; C5-C6-N7-H19 -52° | 5.25
4: H9-N1-C2-C3 178°; C5-C6-N7-H19 -65° | 5.63
5: H9-N1-C2-C3 -66°; C5-C6-N7-H19 179° | 6.13

N[C@@H]1CCC[C@H](N)C1

1: H9-N1-C2-C3 -180°; C5-C6-N7-H19 55°; N1 on C2 equatorial; N7 on C6 equatorial | 0.00
2: H9-N1-C2-C3 179°; C5-C6-N7-H19 60°; N1 on C2 equatorial; N7 on C6 equatorial | 0.12
3: H9-N1-C2-C3 180°; C5-C6-N7-H19 -63°; N1 on C2 equatorial; N7 on C6 equatorial | 0.44
4: H9-N1-C2-C3 -175°; C5-C6-N7-H19 -53° | 6.12
5: H9-N1-C2-C3 -172°; C5-C6-N7-H19 69° | 6.15

N[C@@H]1CCC[C@@H](O[N+](=O)[O-])C1

1: H12-N1-C2-C3 -180°; C5-C6-O7-N8 -161°; C6-O7-N8-O9 -177°; N1 on C2 axial; O7 on C6 equatorial | 0.00
2: H12-N1-C2-C3 -60°; C5-C6-O7-N8 -162°; C6-O7-N8-O9 5°; N1 on C2 equatorial; O7 on C6 axial | 0.20
3: H12-N1-C2-C3 -65°; C5-C6-O7-N8 -78°; C6-O7-N8-O9 176°; N1 on C2 axial; O7 on C6 equatorial | 1.57
4: H12-N1-C2-C3 62°; C5-C6-O7-N8 -78°; C6-O7-N8-O9 176°; N1 on C2 axial; O7 on C6 equatorial | 1.63
5: H12-N1-C2-C3 -175°; C5-C6-O7-N8 65°; C6-O7-N8-O9 -179°; N1 on C2 axial; O7 on C6 equatorial | 2.92